Bond strengths, computed (gas phase, 298.15 K, some bonds left out, ±0.5 kcal/mol)

CC(C)(C)C1CCCC(N)O1:

| bond | radicals formed | bond dissociation enthalpy (kcal/mol) |
| --- | --- | --- |
| C-C | methyl radical, [CH3] + C[C](C)C1CCCC(N)O1 | 87.4 |
| C-C | tert-butyl radical, C[C](C)C + NC1CCC[CH]O1 | 84.3 |
| C-N | CC(C)(C)C1CCC[CH]O1 + amino radical, [NH2] | 90.3 |
| C-H | [CH2]C(C)(C)C1CCCC(N)O1 + hydrogen atom, [H] | 102.8 |
| C-H | CC(C)(C)[C]1CCCC(N)O1 + hydrogen atom, [H] | 95.1 |
| C-H | CC(C)(C)C1[CH]CCC(N)O1 + hydrogen atom, [H] | 100.1 |
| C-H | CC(C)(C)C1C[CH]CC(N)O1 + hydrogen atom, [H] | 98.8 |
| C-H | CC(C)(C)C1CC[CH]C(N)O1 + hydrogen atom, [H] | 100.8 |
| C-H | CC(C)(C)C1CCC[C](N)O1 + hydrogen atom, [H] | 94.2 |
| N-H | CC(C)(C)C1CCCC([NH])O1 + hydrogen atom, [H] | 102.6 |

CC(C)(C)C1CCCC(O)O1:

| bond | radicals formed | bond dissociation enthalpy (kcal/mol) |
| --- | --- | --- |
| C-C | methyl radical, [CH3] + C[C](C)C1CCCC(O)O1 | 87.3 |
| C-C | tert-butyl radical, C[C](C)C + OC1CCC[CH]O1 | 85.0 |
| C-O | CC(C)(C)C1CCC[CH]O1 + hydroxyl radical, [OH] | 99.6 |
| C-H | [CH2]C(C)(C)C1CCCC(O)O1 + hydrogen atom, [H] | 101.9 |
| C-H | CC(C)(C)[C]1CCCC(O)O1 + hydrogen atom, [H] | 95.7 |
| C-H | CC(C)(C)C1[CH]CCC(O)O1 + hydrogen atom, [H] | 99.9 |
| C-H | CC(C)(C)C1C[CH]CC(O)O1 + hydrogen atom, [H] | 99.7 |
| C-H | CC(C)(C)C1CC[CH]C(O)O1 + hydrogen atom, [H] | 101.1 |
| C-H | CC(C)(C)C1CCC[C](O)O1 + hydrogen atom, [H] | 94.2 |
| O-H | CC(C)(C)C1CCCC([O])O1 + hydrogen atom, [H] | 105.9 |

CC(C)(C)C1CCCC(S(C)(=O)=O)O1:

| bond | radicals formed | bond dissociation enthalpy (kcal/mol) |
| --- | --- | --- |
| C-C | methyl radical, [CH3] + C[C](C)C1CCCC(S(C)(=O)=O)O1 | 87.5 |
| C-C | tert-butyl radical, C[C](C)C + CS(=O)(=O)C1CCC[CH]O1 | 86.0 |
| C-S | CC(C)(C)C1CCC[CH]O1 + C[S](=O)=O | 68.5 |
| C-S | CC(C)(C)C1CCCC([S](=O)=O)O1 + methyl radical, [CH3] | 69.7 |
| C-H | [CH2]C(C)(C)C1CCCC(S(C)(=O)=O)O1 + hydrogen atom, [H] | 102.0 |
| C-H | CC(C)(C)[C]1CCCC(S(C)(=O)=O)O1 + hydrogen atom, [H] | 96.1 |
| C-H | CC(C)(C)C1[CH]CCC(S(C)(=O)=O)O1 + hydrogen atom, [H] | 100.0 |
| C-H | CC(C)(C)C1C[CH]CC(S(C)(=O)=O)O1 + hydrogen atom, [H] | 99.4 |
| C-H | CC(C)(C)C1CCC[C](S(C)(=O)=O)O1 + hydrogen atom, [H] | 94.5 |
| C-H | [CH2]S(=O)(=O)C1CCCC(C(C)(C)C)O1 + hydrogen atom, [H] | 104.6 |

CC(C)(C)C1CCCC(S)O1:

| bond | radicals formed | bond dissociation enthalpy (kcal/mol) |
| --- | --- | --- |
| C-C | methyl radical, [CH3] + C[C](C)C1CCCC(S)O1 | 87.5 |
| C-C | tert-butyl radical, C[C](C)C + SC1CCC[CH]O1 | 85.3 |
| C-S | CC(C)(C)C1CCC[CH]O1 + sulfanyl radical, [SH] | 72.8 |
| C-H | [CH2]C(C)(C)C1CCCC(S)O1 + hydrogen atom, [H] | 102.0 |
| C-H | CC(C)(C)[C]1CCCC(S)O1 + hydrogen atom, [H] | 95.7 |
| C-H | CC(C)(C)C1[CH]CCC(S)O1 + hydrogen atom, [H] | 99.9 |
| C-H | CC(C)(C)C1C[CH]CC(S)O1 + hydrogen atom, [H] | 99.1 |
| C-H | CC(C)(C)C1CCC[C](S)O1 + hydrogen atom, [H] | 92.6 |
| S-H | CC(C)(C)C1CCCC([S])O1 + hydrogen atom, [H] | 87.4 |